Calculated dissociation curves (isolated molecules, molecules kept rigid in the shapes that they have in contact, zero with the same shapes far apart, ±0.1 kcal/mol)

CP(C)[C@@H](F)Cl and Cc1ccccc1, P···C

{"distance_angstrom": 3.46, "energy_kcal_per_mol": -2.9}
{"distance_angstrom": 3.66, "energy_kcal_per_mol": -5.1}
{"distance_angstrom": 3.86, "energy_kcal_per_mol": -5.6}
{"distance_angstrom": 4.06, "energy_kcal_per_mol": -5.3}
{"distance_angstrom": 4.26, "energy_kcal_per_mol": -4.7}
{"distance_angstrom": 4.56, "energy_kcal_per_mol": -3.7}
{"distance_angstrom": 4.86, "energy_kcal_per_mol": -2.8}
{"distance_angstrom": 5.36, "energy_kcal_per_mol": -1.7}
{"distance_angstrom": 5.86, "energy_kcal_per_mol": -1.0}
{"distance_angstrom": 6.86, "energy_kcal_per_mol": -0.4}
{"distance_angstrom": 7.86, "energy_kcal_per_mol": -0.2}
{"distance_angstrom": 9.86, "energy_kcal_per_mol": -0.1}

[SiH4] and O=CC=O, Si···O

{"distance_angstrom": 2.77, "energy_kcal_per_mol": -0.6}
{"distance_angstrom": 2.97, "energy_kcal_per_mol": -1.6}
{"distance_angstrom": 3.17, "energy_kcal_per_mol": -1.9}
{"distance_angstrom": 3.37, "energy_kcal_per_mol": -1.7}
{"distance_angstrom": 3.57, "energy_kcal_per_mol": -1.5}
{"distance_angstrom": 3.87, "energy_kcal_per_mol": -1.1}
{"distance_angstrom": 4.17, "energy_kcal_per_mol": -0.8}
{"distance_angstrom": 4.67, "energy_kcal_per_mol": -0.4}
{"distance_angstrom": 5.17, "energy_kcal_per_mol": -0.2}
{"distance_angstrom": 6.17, "energy_kcal_per_mol": -0.1}
{"distance_angstrom": 7.17, "energy_kcal_per_mol": 0.0}
{"distance_angstrom": 9.17, "energy_kcal_per_mol": 0.0}

O=CCCl and CC(=O)O, O···H

{"distance_angstrom": 1.42, "energy_kcal_per_mol": -2.9}
{"distance_angstrom": 1.62, "energy_kcal_per_mol": -8.3}
{"distance_angstrom": 1.82, "energy_kcal_per_mol": -9.5}
{"distance_angstrom": 2.02, "energy_kcal_per_mol": -8.9}
{"distance_angstrom": 2.22, "energy_kcal_per_mol": -7.7}
{"distance_angstrom": 2.52, "energy_kcal_per_mol": -5.9}
{"distance_angstrom": 2.82, "energy_kcal_per_mol": -4.3}
{"distance_angstrom": 3.32, "energy_kcal_per_mol": -2.7}
{"distance_angstrom": 3.82, "energy_kcal_per_mol": -1.7}
{"distance_angstrom": 4.82, "energy_kcal_per_mol": -0.8}
{"distance_angstrom": 5.82, "energy_kcal_per_mol": -0.4}
{"distance_angstrom": 7.82, "energy_kcal_per_mol": -0.1}

CC(N)=O and OO, O···H

{"distance_angstrom": 1.34, "energy_kcal_per_mol": -3.4}
{"distance_angstrom": 1.54, "energy_kcal_per_mol": -11.7}
{"distance_angstrom": 1.74, "energy_kcal_per_mol": -13.5}
{"distance_angstrom": 1.94, "energy_kcal_per_mol": -12.5}
{"distance_angstrom": 2.14, "energy_kcal_per_mol": -10.7}
{"distance_angstrom": 2.44, "energy_kcal_per_mol": -7.9}
{"distance_angstrom": 2.74, "energy_kcal_per_mol": -5.7}
{"distance_angstrom": 3.24, "energy_kcal_per_mol": -3.3}
{"distance_angstrom": 3.74, "energy_kcal_per_mol": -2.0}
{"distance_angstrom": 4.74, "energy_kcal_per_mol": -0.9}
{"distance_angstrom": 5.74, "energy_kcal_per_mol": -0.4}
{"distance_angstrom": 7.74, "energy_kcal_per_mol": -0.2}